Computed isomers (isolated molecules, 298.15 K, ±0.2 kcal/mol)

C11H21N3O5S:

isomer: enthalpy above the lowest of these (kcal/mol)
C[C@@H]1[C@@H](S(C)(=O)=O)COCN1/C(CO)=N\[C@H]1CCNO1: 10.0
C[C@@H]1[C@H](S(C)(=O)=O)COCN1/C(CO)=N/[C@@H]1CCNO1: 5.9
C[C@@H]1[C@H](S(C)(=O)=O)COCN1/C(CO)=N/[C@H]1CCNO1: 1.3
C[C@@H]1[C@@H](S(C)(=O)=O)COCN1/C(CO)=N/[C@H]1CCNO1: 0.0

C5H11NOSi:

OCC/C=C\C=N/[SiH3]: 5.0
OCC/C=C/C=N\[SiH3]: 2.4
OCC/C=C\C=N\[SiH3]: 1.2
OCC/C=C/C=N/[SiH3]: 0.0